Reaction enthalpies from bond strengths (computed, gas phase, 298.15 K, bond dissociation enthalpies in kcal/mol, machine-learned potential, ±0.5 kcal/mol):

CC(C)c1ccnc(C=O)n1 + F (hydrogen fluoride) -> CC(C)F + O=Cc1ncccn1; broken C-C in CC(C)c1ccnc(C=O)n1 98.7, F-H in F (hydrogen fluoride) 136.3; formed C-F in CC(C)F 115.3, C-H in O=Cc1ncccn1 106.9; ΔH 235.0 - 222.2 = 12.8 kcal/mol